Calculated isomers of C7H10O4 (gas phase, 298.15 K, ±0.2 kcal/mol)

isomer	ΔH relative to the lowest isomer listed (kcal/mol)
CC(=O)O[C@@H]1CO[C@H](C=O)C1	0.0
CC(=O)O[C@@H]1CO[C@@H](C=O)C1	1.5